# Bond lengths and angles of O=C1NC(=O)[C@H](C(F)(F)F)[C@@H]1CF, computed (gas phase, atoms numbered as in the SMILES, hydrogens last)

| bond | length (Å) |
| --- | --- |
| O1=C2 | 1.202 |
| C2-N3 | 1.381 |
| N3-C4 | 1.384 |
| C4=O5 | 1.198 |
| C4-C6 | 1.529 |
| C6-C7 | 1.512 |
| C7-F8 | 1.329 |
| C7-F9 | 1.345 |
| C7-F10 | 1.329 |
| C6-C11 | 1.537 |
| C11-C12 | 1.521 |
| C12-F13 | 1.385 |
| C11-C2 | 1.527 |

| angle | value (degrees) |
| --- | --- |
| O1-C2-N3 | 125.9 |
| O1-C2-C11 | 126.7 |
| N3-C2-C11 | 107.4 |
| C2-N3-C4 | 114.8 |
| N3-C4-O5 | 126.0 |
| N3-C4-C6 | 105.7 |
| O5-C4-C6 | 128.2 |
| C4-C6-C7 | 114.1 |
| C4-C6-C11 | 104.7 |
| C7-C6-C11 | 117.9 |
| C6-C7-F8 | 113.3 |
| C6-C7-F9 | 109.6 |
| C6-C7-F10 | 111.0 |
| F8-C7-F9 | 107.4 |